**Geometry, calculated (gas phase, Å, at the energy minimum)**

**CCO[C@]1(C(=O)Oc2ccncn2)C[C@@H](S)[C@@H]1S(N)(=O)=O, C11H15N3O5S2**

Rotational constants (GHz): 0.398, 0.179, 0.161

36
C11H15N3O5S2
H 0.8120 1.5403 -4.4409
C 0.5228 1.7299 2.1097
C 1.8024 2.1733 4.0166
H -1.4026 -1.1259 1.0099
S -2.3677 -1.9464 -0.9475
O -1.8551 -2.4883 -2.1674
C -0.9890 -1.5234 0.0883
O 0.0056 0.9009 1.1344
C 1.4278 1.2583 3.0498
H 1.9662 -1.9861 -0.7116
H 1.3849 1.2016 -2.0402
O -0.3219 0.0779 -1.6872
C 0.8936 -2.0097 -0.8828
H -0.3881 -3.6821 -0.0977
N -3.0625 -0.4864 -1.1631
O -3.2785 -2.7120 -0.1572
H -2.6395 0.0359 -1.9179
N 0.0307 2.9482 2.1103
H 0.0625 4.7432 3.1127
H 1.8098 0.2504 3.0202
H -0.5374 2.0290 -3.4121
C 0.1195 -0.7040 -0.6111
C 0.4635 3.7394 3.0988
C 0.7201 0.5120 -2.5654
H -0.1903 -3.1779 2.4895
H 2.5069 1.9004 4.7905
S 0.8677 -2.7964 1.7633
C 0.8737 0.2001 0.3639
O 2.0638 0.3341 0.3825
H 1.3078 -0.3528 -2.8822
C 0.0581 1.1802 -3.7433
H 0.6579 -2.3896 -1.8734
N 1.3265 3.4240 4.0563
H -4.0681 -0.5661 -1.2075
C 0.0060 -2.7087 0.1757
H -0.5889 0.4766 -4.2640

**CCO[C@]1(C(=O)S(N)(=O)=O)C[C@H](C)[C@H]2CC[C@]2(NO)[C@@H]1C=O, C13H22N2O6S**

Rotational constants (GHz): 0.377, 0.257, 0.209

44
C13H22N2O6S
H -1.7230 3.4500 -0.8180
H 3.8236 -2.2251 0.2473
C 0.1124 0.3885 1.2694
H 0.2029 3.3227 1.5791
O 2.3941 1.1920 1.1686
H -2.1002 0.4220 -0.3478
H -1.5760 3.3080 1.6979
H 3.1706 -1.6943 -1.3037
H 1.0273 2.2006 -0.3958
C -0.0237 2.0376 -0.6502
H 1.7278 -3.5469 0.6693
C -0.9209 -1.5718 0.0887
O -2.6718 0.5901 1.5008
H -0.1537 4.2902 -0.7027
O -0.9578 -2.1129 2.7607
H 0.6986 0.7539 -3.7956
S -1.3656 -2.6776 1.5203
H -3.3633 -2.9946 0.6206
H -3.3676 1.2165 1.7117
H -1.0500 0.7243 -2.0302
N -2.9910 -2.6417 1.4920
O 1.3242 -1.5671 0.7606
C 0.6529 1.5305 -3.0318
O -0.9550 -3.9774 1.1024
C 0.3443 -0.7147 0.1937
H 3.4991 -3.4086 -1.0254
C -0.6792 1.5362 0.6336
C 0.7510 -0.1815 -1.1999
H -0.4343 -0.0466 2.1028
C 1.7509 -2.6996 -0.0128
C -0.7138 3.4030 -0.4197
H 0.7199 -1.0063 -1.9135
H 0.1179 2.3839 -3.4477
H 1.6731 1.8468 -2.8076
H 1.7901 0.1324 -1.0898
H -3.3335 -1.7138 1.7156
N -2.0693 1.1736 0.3279
H 1.0363 -2.9126 -0.8113
C -0.7215 3.0147 1.0929
O -1.6354 -1.6597 -0.8738
C 3.1444 -2.4884 -0.5611
H 1.4474 1.0087 2.9251
C 1.4293 0.8902 1.8290
C -0.0317 1.0244 -1.7714

**CCO[C@]1(C(=O)S(N)(=O)=O)C[C@H](C)[C@@H]2CC[C@]2(NO)[C@H]1C=O, C13H22N2O6S**

Rotational constants (GHz): 0.375, 0.272, 0.222

44
C13H22N2O6S
O -0.9347 -0.6634 -3.1365
C 0.0783 0.7725 0.0755
H -3.9779 -0.3324 1.4228
C 0.2786 -0.1772 -1.1184
H 2.8019 -3.1975 -0.3739
H 2.9559 -2.0243 2.5497
O -1.3073 0.2612 2.0189
N -3.8457 -0.2630 0.4235
H 3.0352 -0.2996 2.9081
C 2.8470 -1.0284 2.1200
H -3.5900 -1.1382 -0.0232
C 1.4570 -0.8393 1.5258
H 0.8307 -2.8179 0.9927
O -2.6706 0.8570 -1.4092
C -0.5622 4.3673 -0.2555
C -0.4541 0.1706 -2.3998
C 1.2799 0.5929 1.0064
O -2.0529 -2.4072 -1.3333
H 1.3228 -0.0053 -1.4148
S -2.8279 0.9251 0.0075
C 0.1417 -1.6266 -0.6584
H -1.5720 4.1861 -0.6164
H 3.6162 -0.9056 1.3561
C 1.1585 -1.9079 0.4803
H -0.5775 5.2280 0.4116
O -0.0107 2.0785 -0.4618
H -0.4220 1.2269 -2.6847
C -0.0519 3.1556 0.4820
H -1.2372 -2.6571 0.3806
C -1.2334 0.5105 0.8470
H -1.8510 -1.8294 -2.0899
C 2.1600 -2.3538 -0.6117
H 1.1935 1.2575 1.8661
H 2.1568 0.9100 0.4338
H 0.7260 -0.9675 2.3241
O -3.2564 2.1222 0.6554
H 2.7803 -1.5326 -0.9697
H -0.7198 2.9076 1.3108
H 0.9494 3.3281 0.8823
H 1.0354 -2.3746 -2.5949
H 0.5610 -3.6199 -1.4217
C 0.9467 -2.6083 -1.5383
H 0.0828 4.5956 -1.1022
N -1.2404 -1.8759 -0.2666

**CCO[C@]1(C(=O)S(N)(=O)=O)C[C@H](C)[C@@H]2CC[C@]2(NO)[C@@H]1C=O, C13H22N2O6S**

Rotational constants (GHz): 0.358, 0.230, 0.211

44
C13H22N2O6S
H 2.6249 0.7882 -0.1230
H 1.7704 3.2186 1.9662
C -0.4453 -3.0374 1.6704
C 2.1456 -1.1395 0.9481
C 1.1046 -1.8754 0.0660
H -0.6478 -0.4537 -1.7484
H 1.4915 -2.8392 -0.2655
C 0.1176 0.1063 -1.2057
O -4.2898 0.5164 -0.1097
H -3.9691 2.4716 -1.8180
C -0.9318 -0.6853 0.9873
H 0.5636 3.6254 3.1914
H 0.1667 -2.7310 2.5209
C -1.8040 1.3546 -0.2078
N -3.6224 1.6100 -2.2192
S -3.2334 0.5372 -1.0664
H -2.0176 -0.7936 1.0288
H 0.5413 1.1894 2.7705
H 3.2594 -1.9336 -2.9919
N 1.5938 -1.2534 -2.4065
O 2.5993 -2.2763 -2.3859
H 0.7687 -1.7473 -2.7387
O 0.3874 1.4084 0.7245
C 0.4110 1.3228 -2.0517
O -2.7944 -0.6592 -1.7119
H -0.1030 -4.0195 1.3458
H 2.9243 -1.7630 1.3797
H -0.9188 -2.3831 -0.3081
H 1.6926 -0.5427 1.7367
H -0.9761 1.9109 2.2148
H -0.6150 -0.4695 2.0077
C 0.0994 1.8768 2.0429
C 0.7030 3.2525 2.1776
O -1.9687 2.5038 0.0805
H 0.2280 3.9374 1.4791
O -0.4805 1.9489 -2.5842
C -0.5415 0.5390 0.1194
H -2.8413 1.7679 -2.8478
C 1.3242 -0.8113 -1.0389
H 1.4609 1.6228 -2.1710
H 3.4686 -0.6557 -0.7388
H -1.4757 -3.1322 2.0134
C -0.3295 -2.0223 0.5415
C 2.5584 -0.2847 -0.2745